## Computed reaction energies (isolated molecules, 298.15 K, machine-learned potential, ±3 kJ/mol)

reaction	type	reaction enthalpy (kJ/mol)
FC(F)(F)c1ccc2nc(C3CC3)[nH]c2c1 + ClCl (chlorine) ⇌ FC(F)(F)c1ccc2nc(C3(Cl)CC3)[nH]c2c1 + Cl (hydrogen chloride)	chlorination of a saturated carbon	-119
FC(F)(F)c1ccc2nc(C3CC3)[nH]c2c1 + ClCl (chlorine) ⇌ FC(F)(F)c1ccc2nc(C3CC3)[nH]c2c1Cl + Cl (hydrogen chloride)	chlorination of the aromatic ring	-112
FC(F)(F)c1ccc2nc(C3CC3)[nH]c2c1 + ClCl (chlorine) ⇌ FC(F)(F)c1cc(Cl)c2nc(C3CC3)[nH]c2c1 + Cl (hydrogen chloride)	chlorination of the aromatic ring	-116
FC(F)(F)c1ccc2nc(C3CC3)[nH]c2c1 + [H][H] (hydrogen) ⇌ CC(C)c1nc2ccc(C(F)(F)F)cc2[nH]1	opening of the three-membered ring with hydrogen	-150
NCc1cccc(CCC(=O)O)c1 + ClCl (chlorine) ⇌ NCc1cccc(C(Cl)CC(=O)O)c1 + Cl (hydrogen chloride)	chlorination of a saturated carbon	-120
NCc1cccc(CCC(=O)O)c1 + O[N+](=O)[O-] (nitric acid) ⇌ NCc1cccc(CCC(=O)O)c1[N+](=O)[O-] + O (water)	nitration of the aromatic ring with nitric acid	-117
NCc1cccc(CCC(=O)O)c1 ⇌ CCc1cccc(CN)c1 + O=C=O (carbon dioxide)	loss of carbon dioxide	-25
NCc1cccc(CCC(=O)O)c1 + CN (methylamine) ⇌ CNC(=O)CCc1cccc(CN)c1 + O (water)	condensation of the acid with methylamine	-29
CC#Cc1ccc([N+](=O)[O-])cc1 + ClCl (chlorine) ⇌ O=[N+]([O-])c1ccc(C#CCCl)cc1 + Cl (hydrogen chloride)	chlorination of a saturated carbon	-97
CC#Cc1ccc([N+](=O)[O-])cc1 + [H][H] (hydrogen) ⇌ CC=Cc1ccc([N+](=O)[O-])cc1	hydrogenation of the C#C bond to C=C	-165
CC#Cc1ccc([N+](=O)[O-])cc1 + ClCl (chlorine) ⇌ CC#Cc1ccc([N+](=O)[O-])cc1Cl + Cl (hydrogen chloride)	chlorination of the aromatic ring	-115
CC#Cc1ccc([N+](=O)[O-])cc1 + C (methane) ⇌ C#Cc1ccc([N+](=O)[O-])cc1 ((4-nitrophenyl)acetylene) + CC (ethane)	exchange of groups with methane	33
Nc1ccc(-c2cc(=O)cco2)cc1 + ClCl (chlorine) ⇌ Nc1ccc(-c2occc(=O)c2Cl)cc1 + Cl (hydrogen chloride)	chlorination of the aromatic ring	-101
Nc1ccc(-c2cc(=O)cco2)cc1 + O[N+](=O)[O-] (nitric acid) ⇌ Nc1ccc(-c2cc(=O)cco2)cc1[N+](=O)[O-] + O (water)	nitration of the aromatic ring with nitric acid	-131
Nc1ccc(-c2cc(=O)cco2)cc1 + O[N+](=O)[O-] (nitric acid) ⇌ Nc1ccc(-c2cc(=O)c([N+](=O)[O-])co2)cc1 + O (water)	nitration of the aromatic ring with nitric acid	-92
Nc1ccc(-c2cc(=O)cco2)cc1 + ClCl (chlorine) ⇌ Nc1ccc(-c2cc(=O)cco2)cc1Cl + Cl (hydrogen chloride)	chlorination of the aromatic ring	-126
CC(=O)C(=O)CCCO + O (water) ⇌ CC(=O)C(O)(O)CCCO	hydration of the carbonyl group	-33
CC(=O)C(=O)CCCO + [H][H] (hydrogen) ⇌ CC(O)C(=O)CCCO	hydrogenation of the C=O bond	-79
CC(=O)C(=O)CCCO ⇌ C=CCC(=O)C(C)=O + O (water)	loss of water	44
CC(=O)C(=O)CCCO + [H][H] (hydrogen) ⇌ CC(=O)C(O)CCCO	hydrogenation of the C=O bond	-78
CN(C)CC(=O)OCC(C)(C)C + ClCl (chlorine) ⇌ CN(C)CC(=O)OC(Cl)C(C)(C)C + Cl (hydrogen chloride)	chlorination of a saturated carbon	-128
CN(C)CC(=O)OCC(C)(C)C + ClCl (chlorine) ⇌ CN(CCl)CC(=O)OCC(C)(C)C + Cl (hydrogen chloride)	chlorination of a saturated carbon	-144
CN(C)CC(=O)OCC(C)(C)C + C (methane) ⇌ CC(=O)OCC(C)(C)C + CN(C)C (trimethylamine)	exchange of groups with methane	7
CN(C)CC(=O)OCC(C)(C)C + O (water) ⇌ CC(C)(C)CO + CN(C)CC(=O)O	hydrolysis of the C(=O)-O bond	16
CN(C)C1CC(=O)N(C(F)(F)F)C1 + ClCl (chlorine) ⇌ CN(C)C1(Cl)CC(=O)N(C(F)(F)F)C1 + Cl (hydrogen chloride)	chlorination of a saturated carbon	-144
CN(C)C1CC(=O)N(C(F)(F)F)C1 + ClCl (chlorine) ⇌ CN(C)C1CN(C(F)(F)F)C(=O)C1Cl + Cl (hydrogen chloride)	chlorination of a saturated carbon	-104
CC(CC#N)OP(=O)(O)O + ClCl (chlorine) ⇌ CC(OP(=O)(O)O)C(Cl)C#N + Cl (hydrogen chloride)	chlorination of a saturated carbon	-93
CC(CC#N)OP(=O)(O)O + C (methane) ⇌ CC#N (acetonitrile) + CC(C)OP(=O)(O)O	exchange of groups with methane	8
CC(CC#N)OP(=O)(O)O + O (water) ⇌ CC(O)CC#N + O=P(O)(O)O (phosphoric acid)	hydrolysis of the phosphate	14
CC(CC#N)OP(=O)(O)O + O (water) ⇌ CC(CC(N)=O)OP(=O)(O)O	addition of water to the C≡N bond	-89
CN(CBr)C(=O)CN + Cl (hydrogen chloride) ⇌ CN(CCl)C(=O)CN + Br (hydrogen bromide)	exchange of bromine for chlorine	10
CN(CBr)C(=O)CN + O (water) ⇌ CNCBr + NCC(=O)O (glycine)	hydrolysis of the C(=O)-N bond	8
CN(CBr)C(=O)CN + C (methane) ⇌ CCN (ethylamine) + CN(C=O)CBr	exchange of groups with methane	32
CN(CBr)C(=O)CN + C (methane) ⇌ CC(=O)N(C)CBr + CN (methylamine)	exchange of groups with methane	18
CC(C)C1CC(N)CCC1=O + [H][H] (hydrogen) ⇌ CC(C)C1CC(N)CCC1O	hydrogenation of the C=O bond	-60
CC(C)C1CC(N)CCC1=O + ClCl (chlorine) ⇌ CC(C)C1CC(N)(Cl)CCC1=O + Cl (hydrogen chloride)	chlorination of a saturated carbon	-156
CC(C)C1CC(N)CCC1=O + CO (methanol) ⇌ COC1(O)CCC(N)CC1C(C)C	addition of methanol to the carbonyl group	-35
CC(C)C1CC(N)CCC1=O + O (water) ⇌ CC(C)C1CC(N)CCC1(O)O	hydration of the carbonyl group	-20
NC1CCC(C(F)(F)OC(=O)c2cnn[nH]2)OC1 + C (methane) ⇌ CC1CCC(N)CO1 + O=C(OC(F)F)c1cnn[nH]1	exchange of groups with methane	19
NC1CCC(C(F)(F)OC(=O)c2cnn[nH]2)OC1 + O[N+](=O)[O-] (nitric acid) ⇌ NC1CCC(C(F)(F)OC(=O)c2[nH]nnc2[N+](=O)[O-])OC1 + O (water)	nitration of the aromatic ring with nitric acid	-73
NC1CCC(C(F)(F)OC(=O)c2cnn[nH]2)OC1 + C (methane) ⇌ Cc1cnn[nH]1 + NC1CCC(C(F)(F)OC=O)OC1	exchange of groups with methane	33
NC1CCC(C(F)(F)OC(=O)c2cnn[nH]2)OC1 + ClCl (chlorine) ⇌ NC1CCC(Cl)(C(F)(F)OC(=O)c2cnn[nH]2)OC1 + Cl (hydrogen chloride)	chlorination of a saturated carbon	-121